Geometry, computed (isolated molecules, Å, at the energy minimum):

OB(O)c1scc(S)c1[C@@H](O)[C@@H]1CC[C@H]2OCS[C@H]2CCS1, C13H19BO4S4

41
OB(O)c1scc(S)c1[C@@H](O)[C@@H]1CC[C@H]2OCS[C@H]2CCS1
C -0.817 1.946 -1.047
C 1.113 1.266 -2.681
O 0.113 -0.412 4.977
C 2.016 0.685 -0.290
O 0.155 3.415 -2.648
C 0.677 3.517 -3.944
H -0.122 3.559 -4.687
H -1.536 -2.119 -0.169
H -0.909 1.729 -3.164
C -0.596 -2.371 1.706
S -0.250 -4.452 -0.212
H -2.363 0.636 -0.317
H 2.990 0.422 0.120
H 1.061 -5.231 2.381
S 1.063 -0.859 -0.322
H 0.838 -0.998 5.198
H -1.643 2.657 -1.054
O -1.552 0.120 3.444
B -0.560 -0.737 3.837
C -0.173 2.050 -2.413
H -2.525 -0.647 2.003
H 1.297 4.406 -4.000
H 1.538 1.335 0.440
H 2.423 2.446 -1.461
C -0.554 -0.272 0.280
H 0.881 0.219 -2.866
C -0.268 -2.011 3.000
C -1.357 -1.514 0.721
H -1.639 0.867 4.040
C 0.600 -4.258 2.386
S 1.676 2.000 -4.254
H 3.123 0.981 -2.102
H -0.354 0.335 1.168
H -1.454 -0.042 -1.647
C 2.223 1.387 -1.639
H -1.538 -4.803 -0.095
O -2.642 -1.160 1.194
C -1.358 0.543 -0.728
H -0.126 2.297 -0.281
C -0.102 -3.670 1.368
S 0.651 -3.260 3.757

Rotational constants (GHz): 0.376, 0.113, 0.103

OB(O)c1scc(S)c1[C@@H](O)[C@H]1CC[C@@H]2OCS[C@@H]2CCS1, C13H19BO4S4

41
OB(O)c1scc(S)c1[C@@H](O)[C@H]1CC[C@@H]2OCS[C@@H]2CCS1
C -1.720 -0.709 0.954
O 3.766 1.060 -1.078
H -0.342 -0.223 -1.406
C 2.376 1.386 1.758
C -2.992 -1.917 -0.918
H 4.166 2.807 -2.093
C 0.236 -0.033 -0.500
O -2.220 -3.918 0.509
H -0.024 0.981 -0.190
H 0.208 1.376 2.061
C -0.256 -0.989 0.581
C -3.935 0.136 -1.947
C -3.170 0.414 -0.842
H 2.744 2.125 2.471
H -2.742 -5.187 -1.470
S 3.586 3.324 0.202
C 1.086 0.801 2.358
C -2.633 -0.767 -0.238
C 2.377 1.239 -0.856
H 1.304 2.662 0.383
H 1.147 0.872 3.443
O -2.173 -1.634 1.942
S -3.983 -1.527 -2.269
H 3.151 0.620 1.690
O -2.907 -4.274 -1.713
S 0.770 -0.967 2.087
H 1.917 -0.635 -1.739
H -1.776 0.303 1.363
B -2.681 -3.431 -0.665
C 4.357 2.324 -1.132
H -0.177 -2.024 0.237
H -1.909 2.394 -0.980
H -2.192 -3.223 1.190
H 5.424 2.222 -0.960
H 1.954 1.815 -1.692
S -2.975 2.067 -0.236
H 2.243 -0.706 -0.020
C 1.736 -0.128 -0.792
H -4.464 0.847 -2.558
H -1.517 -1.591 2.654
C 2.242 2.106 0.412

Rotational constants (GHz): 0.344, 0.117, 0.108

OB(O)c1snc(O)c1F, C3H3BFNO3S

13
OB(O)c1snc(O)c1F
C -0.638 1.903 -0.574
C -0.801 0.625 0.026
O -1.635 2.800 -0.594
C 0.329 -0.139 -0.059
H -0.166 -3.123 1.397
B 0.613 -1.582 0.447
O 1.859 -2.073 0.188
H -1.302 3.583 -1.045
O -0.380 -2.238 1.099
S 1.496 0.806 -0.883
H 2.033 -2.960 0.503
N 0.536 2.134 -1.098
F -1.944 0.263 0.594

Rotational constants (GHz): 1.929, 0.928, 0.627

OB(O)c1sncc1N[C@H]1CC[C@H](Cl)CC1, C9H14BClN2O2S

30
OB(O)c1sncc1N[C@H]1CC[C@H](Cl)CC1
C -1.468 1.001 -0.035
H -3.244 1.942 -0.846
H 4.575 -0.728 3.417
C -1.895 -0.941 -2.184
H 0.220 0.568 -1.290
B 2.932 -1.168 2.427
H 1.153 2.412 -0.232
H -0.112 -1.864 -1.392
H -1.995 0.513 0.789
H -1.915 1.815 -1.989
H -2.327 -1.870 -2.554
S 3.782 1.516 1.800
H 2.243 -2.966 2.668
N 0.565 -0.236 0.605
C -2.997 -0.004 -1.724
O 3.973 -1.456 3.264
O 2.021 -2.163 2.191
H 0.659 -1.203 0.871
C 1.832 1.885 0.422
C -0.339 0.074 -0.484
C -2.434 1.295 -1.180
H -1.369 -0.472 -3.019
H -3.611 -0.491 -0.967
Cl -4.113 0.333 -3.088
N 2.924 2.507 0.821
C -0.919 -1.218 -1.043
C 1.646 0.552 0.902
H -1.434 -1.748 -0.235
C 2.707 0.185 1.724
H -1.058 1.931 0.361

Rotational constants (GHz): 1.003, 0.169, 0.149

OB(O)n1cc(Oc2cccnc2)cc1O, C9H9BN2O4

25
OB(O)n1cc(Oc2cccnc2)cc1O
H -1.923 -2.671 2.668
N 1.380 0.327 -1.854
C 1.375 0.806 -0.534
C -1.861 -1.593 2.714
H 3.894 0.711 -1.365
N -2.514 0.437 3.807
C -2.552 -0.896 3.694
H 0.499 -0.522 -3.945
O 2.342 -0.280 -3.963
C 0.088 0.814 -0.105
H -1.746 2.186 3.015
H -1.832 0.202 -1.123
O -0.315 1.314 1.104
C -1.055 0.488 1.909
H -0.535 -1.398 1.017
C -0.765 0.323 -1.144
H 2.265 1.143 -0.035
B 2.544 0.166 -2.685
O -0.287 -0.452 -3.388
C -1.779 1.108 2.927
H -3.161 -1.419 4.418
C -1.088 -0.892 1.794
C 0.061 0.039 -2.190
H 3.157 -0.369 -4.458
O 3.811 0.428 -2.275

Rotational constants (GHz): 1.501, 0.236, 0.224

OB(O)n1cc2c(c1)[C@@H](F)C2, C6H7BFNO2

18
OB(O)n1cc2c(c1)[C@@H](F)C2
C -2.203 1.508 -0.258
C 0.568 -0.304 -0.987
C -0.241 0.036 1.134
H -2.263 0.857 -2.421
H 1.251 -0.715 -1.707
H -3.183 1.057 -0.112
H -0.242 -0.078 2.203
C -1.024 0.710 0.245
O 1.831 -1.570 2.268
N 0.750 -0.585 0.374
H 3.394 -2.462 0.410
O 2.703 -1.925 0.026
B 1.813 -1.398 0.916
C -1.611 1.352 -1.704
H -1.275 2.306 -2.107
H 2.543 -2.112 2.604
C -0.524 0.505 -1.059
F -2.286 2.817 0.175

Rotational constants (GHz): 3.143, 0.589, 0.510